## Electron affinities of radicals (computed, gas phase, 298.15 K, ±2 kJ/mol)

| radical | anion | electron affinity (kJ/mol) |
| --- | --- | --- |
| CS[CH]C(=O)OP(=O)(O)O | CS[CH-]C(=O)OP(=O)(O)O | 282.6 |
| CS(=O)[CH]C(=O)OP(=O)(O)O | CS(=O)[CH-]C(=O)OP(=O)(O)O | 351.4 |
| NC(=O)[CH]C(=O)OP(=O)(O)O | NC(=O)[CH-]C(=O)OP(=O)(O)O | 375.9 |
| Cc1ccc(CC(=O)OP([O])(=O)O)cc1 | Cc1ccc(CC(=O)OP(=O)([O-])O)cc1 | 455.8 |
| CSCC(=O)OP([O])(=O)O | CSCC(=O)OP(=O)([O-])O | 470.7 |
| NC(=O)CC(=O)OP([O])(=O)O | NC(=O)CC(=O)OP(=O)([O-])O | 483.5 |
| CS(=O)CC(=O)OP([O])(=O)O | CS(=O)CC(=O)OP(=O)([O-])O | 485.1 |